## Tautomeric equilibria, calculated (gas phase, 298.15 K, ±0.5 to 1 kcal/mol)

tautomer A: tautomer B; ΔH (A to B) (kcal/mol); ΔG (A to B) (kcal/mol)
- C=CC=CCC(O)=CCC: C=CCC=CC(=O)CCC; -8.0; -8.0
- C=CC=CCC(=O)CCC: C=CCC=CC(=O)CCC; 2.7; 2.9
- CC=CC=CC(=O)CCC: C=CCC=CC(=O)CCC; 7.5; 7.5
- C=CCC=CC(O)=CCC: C=CCC=CC(=O)CCC; -9.2; -9.2
- N#Cc1nncn1C(=O)C(C(=O)O)C(O)=C1CCc2nn[nH]c2C1: N#Cc1nncn1C(=O)C(C(=O)O)C(=O)C1CCc2[nH]nnc2C1; -9.6; -9.0
- N#Cc1nncn1C(O)=C(C(=O)O)C(O)=C1CCc2n[nH]nc2C1: N#Cc1nncn1C(=O)C(C(=O)O)C(=O)C1CCc2[nH]nnc2C1; -2.6; -4.1
- N#Cc1nncn1C(=O)C(C(=O)O)C(=O)C1CCc2nn[nH]c2C1: N#Cc1nncn1C(=O)C(C(=O)O)C(=O)C1CCc2[nH]nnc2C1; -1.1; -0.3
- N#Cc1nncn1C(O)=C(C(=O)O)C(O)=C1CCc2[nH]nnc2C1: N#Cc1nncn1C(=O)C(C(=O)O)C(=O)C1CCc2[nH]nnc2C1; -7.9; -9.1
- CC(O)=CC#CCC(F)(F)F: CC(=O)CC#CCC(F)(F)F; -2.7; -3.3
- C=C(O)CC#CCC(F)(F)F: CC(=O)CC#CCC(F)(F)F; -11.2; -11.8